## Reaction energies (calculated, isolated molecules, 298.15 K, ±0.03 eV)

reaction,reaction enthalpy (eV),ΔG (eV)
C#Cc1nc(OC(C)=O)cs1 + ClCl → C#Cc1nc(OC(=O)CCl)cs1 + Cl,-0.973,-0.935
C#Cc1nc(OC(C)=O)cs1 + C → C#C + CC(=O)Oc1csc(C)n1,0.157,0.128
C#Cc1nc(OC(C)=O)cs1 + O → C#Cc1nc(O)cs1 + CC(=O)O,-0.180,-0.236
C#Cc1nc(OC(C)=O)cs1 + [H][H] → C=Cc1nc(OC(C)=O)cs1,-1.957,-1.577
C#Cc1nc(OC(C)=O)cs1 + ClCl → C#Cc1nc(OC(C)=O)c(Cl)s1 + Cl,-0.993,-0.982
C#Cc1nc(OC(C)=O)cs1 + O[N+](=O)[O-] → C#Cc1nc(OC(C)=O)c([N+](=O)[O-])s1 + O,-0.952,-0.882
C#Cc1nc(OC)cs1 + ClCl → C#Cc1nc(OCCl)cs1 + Cl,-1.291,-1.256
C#Cc1nc(OC)cs1 + [H][H] → C=Cc1nc(OC)cs1,-1.938,-1.553
C#Cc1nc(OC)cs1 + ClCl → C#Cc1nc(OC)c(Cl)s1 + Cl,-1.018,-1.005
C#Cc1nc(OC)cs1 + O[N+](=O)[O-] → C#Cc1nc(OC)c([N+](=O)[O-])s1 + O,-1.001,-0.940
C#Cc1nc(S(C)(=O)=O)cs1 + [H][H] → C=Cc1nc(S(C)(=O)=O)cs1,-1.960,-1.577
C#Cc1nc(S(C)(=O)=O)cs1 + C → C#C + Cc1nc(S(C)(=O)=O)cs1,0.124,0.093
C#Cc1nc(S(C)(=O)=O)cs1 + O[N+](=O)[O-] → C#Cc1nc(S(C)(=O)=O)c([N+](=O)[O-])s1 + O,-0.665,-0.592
C#Cc1nc(S(C)(=O)=O)cs1 + ClCl → C#Cc1nc(S(C)(=O)=O)c(Cl)s1 + Cl,-0.894,-0.870
C#Cc1nc(S(C)(=O)=O)cs1 + ClCl → C#Cc1nc(S(=O)(=O)CCl)cs1 + Cl,-0.999,-0.967
C#Cc1nc(S)cs1 + ClCl → C#Cc1nc(S)c(Cl)s1 + Cl,-1.064,-1.028
C#Cc1nc(S)cs1 + [H][H] → C=Cc1nc(S)cs1,-1.954,-1.583
C#Cc1nc(S)cs1 + C → C#C + Cc1nc(S)cs1,0.156,0.119
C#Cc1nc(S)cs1 + O[N+](=O)[O-] → C#Cc1nc(S)c([N+](=O)[O-])s1 + O,-1.082,-0.987
C#Cc1nc([N+](=O)[O-])cs1 + O[N+](=O)[O-] → C#Cc1nc([N+](=O)[O-])c([N+](=O)[O-])s1 + O,-0.622,-0.573
C#Cc1nc([N+](=O)[O-])cs1 + ClCl → C#Cc1nc([N+](=O)[O-])c(Cl)s1 + Cl,-0.870,-0.850
C#Cc1nc([N+](=O)[O-])cs1 + C → C#C + Cc1nc([N+](=O)[O-])cs1,0.105,0.074
C#Cc1nc([N+](=O)[O-])cs1 + [H][H] → C=Cc1nc([N+](=O)[O-])cs1,-1.992,-1.613
C#Cc1nc([N+](=O)[O-])cs1 + 3 [H][H] → C#Cc1nc(N)cs1 + 2 O,-5.033,-4.889
C#Cc1nccs1 + O[N+](=O)[O-] → C#Cc1nc([N+](=O)[O-])cs1 + O,-1.097,-1.045
C#Cc1nccs1 + O[N+](=O)[O-] → C#Cc1ncc([N+](=O)[O-])s1 + O,-1.001,-0.949
C#Cc1nccs1 + ClCl → C#Cc1ncc(Cl)s1 + Cl,-1.040,-1.024
C#Cc1nccs1 + [H][H] → C=Cc1nccs1,-1.948,-1.570
C#Cc1nccs1 + C → C#C + Cc1nccs1,0.164,0.134
C#Cc1nccs1 + ClCl → C#Cc1nc(Cl)cs1 + Cl,-1.180,-1.161
C=Cc1csc(-c2ccccc2)n1 + O[N+](=O)[O-] → C=Cc1csc(-c2cccc([N+](=O)[O-])c2)n1 + O,-1.303,-1.232
C=Cc1csc(-c2ccccc2)n1 + C → C=C + Cc1csc(-c2ccccc2)n1,0.306,0.251
C=Cc1csc(-c2ccccc2)n1 + O → OCCc1csc(-c2ccccc2)n1,-0.371,0.128
C=Cc1csc(-c2ccccc2)n1 + O → CC(O)c1csc(-c2ccccc2)n1,-0.414,0.068
C=Cc1csc(-c2ccccc2)n1 + Cl → CC(Cl)c1csc(-c2ccccc2)n1,-0.597,-0.129
C=Cc1csc(-c2ccccc2)n1 + Br → BrCCc1csc(-c2ccccc2)n1,-0.653,-0.176
C=Cc1csc(-c2ccccc2)n1 + BrBr → BrCC(Br)c1csc(-c2ccccc2)n1,-1.141,-0.635
C=Cc1csc(-c2ccccc2)n1 + [H][H] → CCc1csc(-c2ccccc2)n1,-1.217,-0.856
C=Cc1csc(Br)n1 + Cl → CC(Cl)c1csc(Br)n1,-0.592,-0.127
C=Cc1csc(Br)n1 + [H][H] → CCc1csc(Br)n1,-1.223,-0.865
C=Cc1csc(Br)n1 + ClCl → C=Cc1nc(Br)sc1Cl + Cl,-1.069,-1.052
C=Cc1csc(Br)n1 + Cl → C=Cc1csc(Cl)n1 + Br,0.050,0.051
C=Cc1csc(Br)n1 + C=CC=C → Brc1nc(C2CC=CCC2)cs1,-1.642,-1.011
C=Cc1csc(Br)n1 + C → C=C + Cc1csc(Br)n1,0.302,0.248
C=Cc1csc(Br)n1 + Br → CC(Br)c1csc(Br)n1,-0.659,-0.196
C=Cc1csc(Br)n1 + O → OCCc1csc(Br)n1,-0.354,0.140